Bonds broken and formed, calculated (gas phase, 298.15 K, bond dissociation enthalpies in kJ/mol, machine-learned potential, ±2 kJ/mol)

CC(C)(C)c1cnc([N+](=O)[O-])cn1 + CCl -> C + CC(C)(C)c1ncc([N+](=O)[O-])nc1Cl
Broken: H-C in CC(C)(C)c1cnc([N+](=O)[O-])cn1 450, C-Cl in CCl 350
Formed: H-C in C 438, C-Cl in CC(C)(C)c1ncc([N+](=O)[O-])nc1Cl 367
ΔH = 800 - 805 = -5 kJ/mol

CC(C)c1cnc(C(=O)O)cn1 + Cl -> CC(Cl)c1cnc(C(=O)O)cn1 + C
Broken: C-C in CC(C)c1cnc(C(=O)O)cn1 317, Cl-H in Cl 431
Formed: C-Cl in CC(Cl)c1cnc(C(=O)O)cn1 291, C-H in C 438
ΔH = 748 - 729 = 19 kJ/mol

CC(C)c1cnc(C(C)(C)C)cn1 + Cl -> CC(C)(C)c1cnc(Cl)cn1 + CCC
Broken: C-C in CC(C)c1cnc(C(C)(C)C)cn1 412, Cl-H in Cl 431
Formed: C-Cl in CC(C)(C)c1cnc(Cl)cn1 387, C-H in CCC 412
ΔH = 843 - 799 = 44 kJ/mol